Conformers, computed (gas phase, atoms numbered as in the SMILES, hydrogens last, from a machine-learned potential, ±0.004 eV):

CP(C)[C@H]1CCCC[C@@H]2CCCN[C@@H]21

conformer: shape | energy above the lowest (eV)
- 1: C1-P2-C4-C5 151°; C8 on C9 axial; C4 on C14 equatorial | 0.000
- 2: C1-P2-C4-C5 175°; C8 on C9 axial; C4 on C14 equatorial | 0.037
- 3: C1-P2-C4-C5 -104°; C8 on C9 axial; C4 on C14 equatorial | 0.077
- 4: C1-P2-C4-C5 56°; C8 on C9 equatorial; C4 on C14 axial | 0.098
- 5: C1-P2-C4-C5 65°; C8 on C9 axial; C4 on C14 equatorial | 0.108

CC(C)c1cccnc1N[N+](=O)[O-]

- 1: C1-C2-C4-C5 61°; N8-C9-N10-N11 -106°; C9-N10-N11-O12 -29° | 0.000
- 2: C1-C2-C4-C5 -32°; N8-C9-N10-N11 101°; C9-N10-N11-O12 29° | 0.031
- 3: C1-C2-C4-C5 -112°; N8-C9-N10-N11 -78°; C9-N10-N11-O12 155° | 0.134
- 4: C1-C2-C4-C5 -75°; N8-C9-N10-N11 102°; C9-N10-N11-O12 -155° | 0.154

CO/C(CCCl)=N\CC1CCC1

- 1: C1-O2-C3-C4 -8°; O2-C3-C4-C5 -180°; C3-C4-C5-Cl6 -180°; C3-N7-C8-C9 -166°; N7-C8-C9-C10 175° | 0.000
- 2: C1-O2-C3-C4 8°; O2-C3-C4-C5 179°; C3-C4-C5-Cl6 180°; C3-N7-C8-C9 -86°; N7-C8-C9-C10 -64° | 0.009
- 3: C1-O2-C3-C4 4°; O2-C3-C4-C5 178°; C3-C4-C5-Cl6 179°; C3-N7-C8-C9 -101°; N7-C8-C9-C10 56° | 0.010
- 4: C1-O2-C3-C4 3°; O2-C3-C4-C5 179°; C3-C4-C5-Cl6 179°; C3-N7-C8-C9 -109°; N7-C8-C9-C10 74° | 0.020

CS[C@H]1C[C@@H]1/C=C/c1ccc(F)cc1

- 1: C1-S2-C3-C4 -145°; C4-C5-C6-C7 15°; C6-C7-C8-C9 17° | 0.000
- 2: C1-S2-C3-C4 75°; C4-C5-C6-C7 19°; C6-C7-C8-C9 -169° | 0.010
- 3: C1-S2-C3-C4 -145°; C4-C5-C6-C7 -94°; C6-C7-C8-C9 -15° | 0.017
- 4: C1-S2-C3-C4 75°; C4-C5-C6-C7 -93°; C6-C7-C8-C9 -7° | 0.022

COCCC(=O)/C=C(\O)C(=O)O

- 1: C1-O2-C3-C4 175°; O2-C3-C4-C5 -65°; C3-C4-C5-O6 -49°; C4-C5-C7-C8 179°; C7-C8-O9-H21 0°; hydrogen bond O9-H···O6 1.63 Å | 0.000
- 2: C1-O2-C3-C4 -177°; O2-C3-C4-C5 62°; C3-C4-C5-O6 68°; C4-C5-C7-C8 179°; C7-C8-O9-H21 0°; hydrogen bond O9-H···O6 1.63 Å | 0.002
- 3: C1-O2-C3-C4 180°; O2-C3-C4-C5 -180°; C3-C4-C5-O6 1°; C4-C5-C7-C8 -180°; C7-C8-O9-H21 0°; hydrogen bond O9-H···O6 1.65 Å | 0.006
- 4: C1-O2-C3-C4 175°; O2-C3-C4-C5 -65°; C3-C4-C5-O6 -58°; C4-C5-C7-C8 180°; C7-C8-O9-H21 0°; hydrogen bond O9-H···O6 1.67 Å | 0.037
- 5: C1-O2-C3-C4 177°; O2-C3-C4-C5 -63°; C3-C4-C5-O6 -68°; C4-C5-C7-C8 -179°; C7-C8-O9-H21 0°; hydrogen bond O9-H···O6 1.67 Å | 0.040

C=C[C@H](O/C=C/c1cccs1)c1cccs1

- 1: C1-C2-C3-O4 -123°; C2-C3-O4-C5 166°; C3-O4-C5-C6 2°; C5-C6-C7-C8 -175°; C2-C3-C12-C13 -97° | 0.000
- 2: C1-C2-C3-O4 -123°; C2-C3-O4-C5 173°; C3-O4-C5-C6 -177°; C5-C6-C7-C8 -174°; C2-C3-C12-C13 -114° | 0.032
- 3: C1-C2-C3-O4 -124°; C2-C3-O4-C5 66°; C3-O4-C5-C6 173°; C5-C6-C7-C8 179°; C2-C3-C12-C13 -111° | 0.046
- 4: C1-C2-C3-O4 -3°; C2-C3-O4-C5 -75°; C3-O4-C5-C6 -171°; C5-C6-C7-C8 -170°; C2-C3-C12-C13 -161° | 0.067
- 5: C1-C2-C3-O4 -2°; C2-C3-O4-C5 164°; C3-O4-C5-C6 5°; C5-C6-C7-C8 -10°; C2-C3-C12-C13 81° | 0.069